# Heart of single atoms of C, H and S, C8H4S8, computed

Start (Å):
C (0.03, 1.55, -0.06); S (0.77, 2.90, 0.03); H (1.93, 3.61, 0.02); C (3.47, 3.57, 0.07); C (4.67, 2.53, 0.04); S (5.04, 1.14, 0.04); C (4.63, -0.30, -0.03); C (3.51, -1.56, -0.08); C (2.38, -2.46, -0.06); S (1.33, -3.42, 0.00); H (0.35, -4.63, -0.06); H (-1.45, -3.45, 0.05); S (-2.46, -2.51, 0.00); H (-3.59, -1.36, 0.01); C (-4.63, -0.27, 0.12); S (-4.99, 1.20, 0.03); S (-4.63, 2.71, 0.08); S (-3.44, 3.63, -0.06); C (-1.83, 3.68, -0.03); S (-0.69, 2.94, -0.09)

Relaxed: C3HS5, C5H2S2 and HS
Energy released: 49.4 eV, ±2%

Relaxed positions (Å):
C (-1.43, 1.83, 0.11); S (-0.03, 1.41, -0.70); H (2.65, 2.87, -0.42); C (3.27, 2.02, -0.30); C (3.97, 1.04, -0.16); S (4.96, -0.35, 0.00); C (4.12, -1.69, -0.43); C (2.84, -1.70, -0.84); C (1.68, -1.87, -1.22); S (0.10, -1.97, -1.68); H (0.04, -3.30, -1.89); H (0.60, -1.99, 1.37); S (-0.62, -2.54, 1.31); H (-1.82, -0.15, 0.70); C (-2.23, 0.85, 0.69); S (-3.74, 0.98, 1.51); S (-4.98, 1.99, 0.26); S (-4.50, 4.11, 0.73); C (-2.94, 4.34, 0.64); S (-1.51, 3.64, 0.35)

Heated to 2200 K, 1.5 ps at each temperature: C5H2S2, C2H2S4 and CS2

# Heart of single atoms of S and Zn, Zn10S10

Start (Å):
S 0.03 2.23 0.03
Zn 0.90 4.20 -0.04
S 2.80 5.14 0.00
Zn 4.93 4.90 0.02
S 6.47 3.76 0.02
Zn 7.12 1.66 -0.02
S 6.35 -0.40 0.07
Zn 5.14 -2.03 -0.01
S 3.44 -3.53 0.03
Zn 1.81 -4.97 0.03
S 0.40 -6.68 0.01
Zn -1.73 -4.97 -0.01
S -3.51 -3.44 0.02
Zn -5.01 -2.10 0.11
S -6.48 -0.49 0.00
Zn -7.06 1.62 -0.07
S -6.48 3.63 0.06
Zn -5.00 5.08 0.01
S -2.80 5.16 0.06
Zn -0.92 4.13 0.03

Relaxed: Zn10S10
Energy released: 334 kcal/mol, ±2%

Relaxed positions (Å):
S (0.34, 0.07, -1.00); Zn (1.83, 1.42, 0.10); S (2.34, 3.52, -0.20); Zn (4.44, 3.30, -0.44); S (6.57, 3.13, -0.73); Zn (6.50, 1.01, -0.56); S (6.28, -1.11, -0.31); Zn (4.45, -0.76, 0.70); S (2.65, -0.15, 1.72); Zn (1.07, -1.47, 0.79); S (-0.20, -3.25, 0.76); Zn (-1.30, -1.92, -0.52); S (-3.00, -0.81, -1.46); Zn (-4.55, -0.95, 0.04); S (-6.16, -0.86, 1.42); Zn (-6.40, 1.20, 0.85); S (-6.39, 3.21, 0.12); Zn (-4.24, 3.14, -0.03); S (-2.12, 3.10, -0.09); Zn (-1.70, 1.08, -0.80)

# Pair of linked rings of single atoms of Al, Cl and H, Al8H8Cl8

Start (Å):
Cl 3.54 -0.01 0.01
H 2.96 1.70 -0.02
Al 1.72 2.98 -0.01
Cl 0.04 3.45 -0.00
H -1.89 3.00 0.05
Al -2.87 1.68 -0.09
Cl -3.32 0.04 -0.00
H -2.92 -1.71 0.06
Al -1.78 -3.06 -0.09
Cl -0.03 -3.30 -0.01
H 1.75 -2.98 -0.02
Al 3.01 -1.74 0.02
Cl 7.08 -0.02 0.02
H 6.46 0.01 1.73
Al 5.19 0.02 2.94
Cl 3.53 0.05 3.46
H 1.75 -0.06 3.07
Al 0.42 -0.07 1.53
Cl 0.25 0.01 0.08
H 0.66 0.02 -1.61
Al 1.76 0.04 -3.17
Cl 3.61 0.11 -3.54
H 5.18 -0.05 -2.86
Al 6.52 -0.02 -1.69

Relaxed: 2 Al4H4Cl4
Energy released: 43.9 eV, ±2%

Heated to 2200 K, 1.5 ps at each temperature: Al2H2Cl2, 2 AlH2Cl, AlHCl, AlCl2, AlH and AlCl